Conformers (calculated, isolated molecules, atoms numbered as in the SMILES, hydrogens last, from a machine-learned potential, ±0.4 kJ/mol):

Oc1ccc2cc(C3CC3)oc2c1

conformer: shape, energy above the lowest (kJ/mol)
1: H14-O1-C2-C3 180°; C6-C7-C8-C9 -19°, 0.0
2: H14-O1-C2-C3 0°; C6-C7-C8-C9 -34°, 3.4

Oc1ccc2cc(O)oc2c1

1: H12-O1-C2-C3 0°; C6-C7-O8-H16 179°, 0.0
2: H12-O1-C2-C3 -180°; C6-C7-O8-H16 178°, 1.2
3: H12-O1-C2-C3 -1°; C6-C7-O8-H16 -1°, 4.0
4: H12-O1-C2-C3 179°; C6-C7-O8-H16 -2°, 4.5

Oc1ccc2cc(S)oc2c1

1: H12-O1-C2-C3 -179°; C6-C7-S8-H16 119°, 0.0
2: H12-O1-C2-C3 0°; C6-C7-S8-H16 121°, 0.0
3: H12-O1-C2-C3 1°; C6-C7-S8-H16 1°, 5.9